One bond to hydrogen stretched or pressed, calculated positions (Å) and forces (kJ/mol/Å, ±0.9). Atoms in the order of the SMILES, hydrogens last

molecule                            bond     relaxed length (Å)  length (Å)  force on H, away from its neighbour (kJ/mol/Å)  energy above the relaxed shape (kJ/mol)
C[C@@H]1C(=O)NC(=O)[C@@H]1Br        N5–H14   1.006               1.206       -482.1                                          59.0
O=C(CCc1ccccc1)C[C@@H](O)[SiH3]     C7–H20   1.082               1.298       -403.1                                          53.3
NCC[C@@H](O)C(O)O                   C3–H14   1.093               1.004       355.5                                           14.4
CCC(=O)OO[N+](=O)[O-]               C1–H11   1.087               1.413       -440.3                                          96.8
C#C[C@@H]1C[C@@H]1/C=C\CN           C8–H18   1.092               1.201       -246.3                                          14.9
COC(=O)[C@@H]1C=CCC[C@H]1OC(F)(F)F  C10–H26  1.087               1.413       -436.9                                          96.5

## C[C@@H]1C(=O)NC(=O)[C@@H]1Br

15
positions, forces
C 1.850 0.143 -0.512 2.0 -0.7 -0.1
C 0.585 0.067 0.317 -2.9 0.2 3.0
C -0.105 -1.288 0.240 -7.8 -16.7 0.1
O 0.411 -2.370 0.145 5.1 -1.7 -0.4
N -1.468 -1.058 0.354 -301.3 -328.0 34.3
C -1.823 0.279 0.358 -20.5 -12.0 5.4
O -2.924 0.718 0.552 2.1 3.8 -1.1
C -0.549 1.059 0.057 2.1 1.1 -3.2
Br -0.689 1.617 -1.803 0.0 -0.4 1.1
H 2.540 -0.630 -0.181 -0.7 0.6 -0.6
H 2.326 1.115 -0.397 -0.4 0.2 0.4
H 1.637 -0.013 -1.566 -0.2 -0.5 -0.7
H 0.847 0.182 1.375 -0.3 -0.3 -0.5
H -2.278 -1.947 0.447 323.5 355.5 -37.4
H -0.499 1.976 0.632 -0.7 -1.2 -0.1

## O=C(CCc1ccccc1)C[C@@H](O)[SiH3]

30
positions, forces
O -1.302 -2.238 -0.722 0.0 1.1 1.1
C -1.356 -1.291 0.040 -0.5 -3.0 -1.5
C -1.241 -1.501 1.533 -1.7 2.6 1.3
C 0.222 -1.823 1.893 -2.1 -1.5 2.2
C 1.152 -0.737 1.427 7.0 5.2 -5.2
C 1.294 0.441 2.164 -1.6 15.2 15.2
C 2.068 1.491 1.684 32.7 299.3 194.5
C 2.713 1.378 0.456 7.1 22.9 7.0
C 2.589 0.206 -0.280 -5.1 -4.5 5.8
C 1.815 -0.845 0.204 -0.4 1.8 0.2
C -1.489 0.128 -0.460 0.3 0.8 0.1
C -1.301 0.244 -1.965 0.2 1.0 -1.3
O -2.313 -0.469 -2.674 0.9 1.5 0.7
Si -1.369 2.029 -2.571 0.0 -0.9 0.8
H -1.882 -2.336 1.815 0.5 0.0 0.2
H -1.567 -0.606 2.066 1.2 -1.4 -1.0
H 0.297 -1.951 2.973 0.1 -0.2 -0.6
H 0.491 -2.770 1.425 0.4 1.2 -0.4
H 0.791 0.535 3.118 -0.5 -0.8 -0.1
H 2.188 2.577 2.384 -37.5 -337.3 -217.5
H 3.312 2.195 0.081 -0.3 -1.2 -0.6
H 3.093 0.107 -1.231 0.5 1.4 0.4
H 1.712 -1.752 -0.377 -0.2 -1.7 -0.8
H -2.480 0.490 -0.164 0.6 -0.3 -0.3
H -0.758 0.739 0.080 -0.4 0.4 -0.1
H -0.311 -0.163 -2.210 -0.8 0.0 0.2
H -2.203 -1.393 -2.424 0.1 -1.8 0.3
H -0.328 2.806 -1.865 0.0 0.0 -0.2
H -1.124 2.083 -4.023 -0.2 0.3 -0.2
H -2.692 2.605 -2.261 0.0 0.2 0.1

## NCC[C@@H](O)C(O)O

19
positions, forces
N 1.714 -0.488 1.028 -0.9 -1.9 0.3
C 1.628 -0.551 -0.437 4.1 5.2 -5.3
C 0.190 -0.727 -0.905 146.5 245.4 -175.2
C -0.709 0.509 -0.880 2.8 8.5 -3.9
O -1.879 0.248 -1.645 -0.1 -1.7 0.2
C -1.147 1.004 0.496 3.0 2.6 -0.5
O -1.804 -0.102 1.101 1.2 -3.6 -1.8
O -0.137 1.515 1.290 -1.6 -1.8 -1.1
H 1.384 -1.357 1.430 0.2 0.2 0.9
H 2.673 -0.369 1.325 -0.6 -0.1 0.0
H 2.229 -1.368 -0.845 -0.1 1.4 0.8
H 2.035 0.381 -0.831 1.2 -1.3 0.0
H 0.212 -1.046 -1.948 2.8 5.0 -2.2
H -0.249 -1.465 -0.384 -155.1 -260.8 185.3
H -0.202 1.338 -1.377 -1.5 0.3 0.4
H -2.438 -0.313 -1.099 -0.9 0.7 0.1
H -1.861 1.815 0.342 -0.1 0.3 0.0
H -2.165 0.206 1.935 -0.7 0.6 1.7
H 0.567 0.832 1.361 -0.1 1.0 0.1

## CCC(=O)OO[N+](=O)[O-]

14
positions, forces
C 1.651 -0.774 -1.437 124.3 309.5 -120.8
C 1.156 -0.609 -0.012 10.9 27.4 -11.5
C 0.042 0.394 0.071 -3.2 3.2 0.4
O -0.491 0.990 -0.807 -2.3 -0.2 -1.2
O -0.318 0.527 1.413 1.4 -1.9 2.6
O -1.325 1.493 1.561 0.2 1.0 0.0
N -2.637 0.867 1.244 -0.6 -1.9 -0.2
O -2.625 -0.276 0.920 0.6 -0.3 -0.2
O -3.504 1.667 1.385 0.3 1.6 0.0
H 0.848 -1.109 -2.089 6.5 26.4 -12.0
H 2.137 0.451 -1.948 -151.2 -382.4 157.4
H 2.454 -1.506 -1.470 12.6 22.8 -8.8
H 1.949 -0.284 0.660 -0.1 -1.1 0.0
H 0.775 -1.548 0.393 0.7 -4.1 -5.7

## C#C[C@@H]1C[C@@H]1/C=C\CN

20
positions, forces
C 1.582 0.707 3.221 -0.1 1.2 -3.0
C 1.395 1.132 2.107 0.7 -1.0 2.7
C 1.169 1.632 0.779 -1.8 0.2 -1.2
C -0.115 2.351 0.459 1.1 -2.5 0.1
C 0.118 0.980 -0.116 -1.6 0.5 3.7
C -0.664 -0.157 0.400 2.8 3.9 -0.4
C -1.117 -1.201 -0.300 -7.9 -4.1 -9.3
C -0.915 -1.465 -1.759 -192.8 -6.8 -94.5
N -0.339 -2.801 -1.931 -12.6 6.4 -6.9
H 1.752 0.335 4.200 -0.2 0.0 0.6
H 2.056 1.980 0.269 0.4 0.1 0.1
H -0.835 2.427 1.259 0.2 0.4 -0.7
H -0.061 3.200 -0.205 -0.1 0.6 0.1
H 0.390 0.951 -1.159 0.7 0.4 -2.4
H -0.883 -0.121 1.461 0.3 -0.8 0.3
H -1.673 -1.968 0.224 -0.4 -1.0 0.4
H -0.322 -0.670 -2.219 -9.7 -0.8 -5.0
H -1.984 -1.467 -2.307 219.4 1.8 111.9
H 0.586 -2.830 -1.521 1.4 1.7 2.5
H -0.235 -3.017 -2.913 0.2 0.0 1.1

## COC(=O)[C@@H]1C=CCC[C@H]1OC(F)(F)F

26
positions, forces
C -0.770 2.336 3.153 -0.2 1.3 -0.6
O 0.038 1.890 2.057 2.7 4.0 0.3
C -0.372 0.750 1.491 -8.3 -6.1 3.1
O -1.324 0.117 1.873 0.8 8.0 1.4
C 0.512 0.381 0.317 -0.4 -22.1 20.6
C 0.419 1.439 -0.754 -2.8 -3.6 -4.3
C -0.150 1.224 -1.941 1.3 2.8 -2.0
C -0.766 -0.081 -2.344 4.9 2.3 0.1
C -1.034 -0.978 -1.142 -6.4 -21.0 22.4
C 0.155 -1.004 -0.205 -50.1 -226.1 268.2
O 1.314 -1.472 -0.950 -20.6 2.7 22.8
C 1.771 -2.670 -0.593 -4.3 -13.9 16.3
F 2.778 -2.993 -1.384 2.1 2.2 -3.3
F 0.840 -3.630 -0.687 4.7 -1.3 -4.9
F 2.210 -2.700 0.675 5.4 -0.3 -7.5
H -1.794 2.493 2.824 -0.6 -0.1 0.0
H -0.761 1.601 3.952 0.2 -1.1 0.4
H -0.325 3.268 3.482 0.4 -0.7 -0.1
H 1.537 0.354 0.695 -1.0 0.1 -0.9
H 0.846 2.404 -0.518 0.3 -0.7 1.6
H -0.151 2.025 -2.670 -0.2 -0.3 0.3
H -1.697 0.103 -2.882 -0.3 -1.5 1.7
H -0.099 -0.586 -3.047 0.6 -0.2 -1.0
H -1.268 -1.994 -1.459 0.0 2.8 -0.5
H -1.884 -0.603 -0.570 2.5 -0.4 -0.4
H -0.080 -1.875 0.883 69.3 273.2 -333.9